Reaction enthalpies from bond strengths (calculated, isolated molecules, 298.15 K, bond dissociation enthalpies in kJ/mol, ±2 kJ/mol)

C=CCC(=N)N + CCl (chloromethane) -> CC(=N)N + C=CCCl; broken C-C in C=CCC(=N)N 316.5, C-Cl in CCl (chloromethane) 349.7; formed C-C in CC(=N)N 379.4, C-Cl in C=CCCl 290.4; ΔH 666.2 - 669.8 = -3.6 kJ/mol

C=CC=NC#CC + S (hydrogen sulfide) -> CC#CN=CC=CS + [H][H] (hydrogen); broken C-H in C=CC=NC#CC 468.5, S-H in S (hydrogen sulfide) 380.5; formed C-S in CC#CN=CC=CS 373.8, H-H in [H][H] (hydrogen) 435.4; ΔH 849.0 - 809.2 = 39.8 kJ/mol

C#CCOC(=O)C(N)N + [H][H] (hydrogen) -> NCN + C#CCOC=O; broken C-C in C#CCOC(=O)C(N)N 358.4, H-H in [H][H] (hydrogen) 435.4; formed C-H in NCN 384.0, C-H in C#CCOC=O 416.2; ΔH 793.8 - 800.2 = -6.4 kJ/mol

CC(=O)NCS(=O)(=O)O + CCl (chloromethane) -> C (methane) + CC(=O)NC(Cl)S(=O)(=O)O; broken H-C in CC(=O)NCS(=O)(=O)O 406.0, C-Cl in CCl (chloromethane) 349.7; formed H-C in C (methane) 438.0, C-Cl in CC(=O)NC(Cl)S(=O)(=O)O 312.9; ΔH 755.7 - 750.9 = 4.8 kJ/mol

N#CCCCCCCl + F (hydrogen fluoride) -> N#CCCF + CCCCl; broken C-C in N#CCCCCCCl 380.5, F-H in F (hydrogen fluoride) 570.3; formed C-F in N#CCCF 470.3, C-H in CCCCl 426.2; ΔH 950.8 - 896.5 = 54.3 kJ/mol